Relaxed molecules, calculated positions (Å). Atoms in the order of the SMILES, hydrogens last

Nc1ccc(C2CCC2)[nH]1:

Bonds of each atom but hydrogen, with their lengths:
N1: C2 1.42, H11 1.00, H12 1.00
C2: N1 1.42, C3 1.38, N10 1.37
C3: C2 1.38, C4 1.43, H13 1.07
C4: C3 1.43, C5 1.37, H14 1.08
C5: C4 1.37, C6 1.48, N10 1.37
C6: C5 1.48, C7 1.55, C9 1.55, H15 1.10
C7: C6 1.55, C8 1.55, H16 1.09, H17 1.10
C8: C7 1.55, C9 1.54, H18 1.09, H19 1.09
C9: C6 1.55, C8 1.54, H20 1.09, H21 1.09
N10: C2 1.37, C5 1.37, H22 1.01

Angles: N1–C2–C3 133°, N1–C2–N10 119°, C3–C2–N10 108°, C2–C3–C4 107°, C3–C4–C5 108°, C4–C5–C6 131°, C4–C5–N10 107°, C6–C5–N10 122°, C5–C6–C7 121°, C5–C6–C9 121°, C7–C6–C9 88°, C6–C7–C8 88°, C7–C8–C9 88°, C6–C9–C8 89°, C2–N10–C5 110°

atom x y z
N1 1.01 -0.01 3.45
C2 1.04 0.51 2.13
C3 1.71 1.56 1.54
C4 1.35 1.55 0.16
C5 0.48 0.51 -0.05
C6 -0.22 0.06 -1.27
C7 -0.25 -1.44 -1.66
C8 -1.68 -1.22 -2.21
C9 -1.77 0.04 -1.33
N10 0.30 -0.11 1.16
H11 1.93 -0.03 3.85
H12 0.42 0.53 4.05
H13 2.36 2.25 2.04
H14 1.69 2.24 -0.60
H15 0.16 0.64 -2.12
H16 0.52 -1.81 -2.33
H17 -0.28 -2.07 -0.76
H18 -2.41 -2.01 -2.06
H19 -1.65 -0.96 -3.27
H20 -2.19 -0.20 -0.35
H21 -2.28 0.92 -1.72
H22 -0.23 -0.95 1.34

C=CO[C@H](Cl)/C=C\CO:

Bonds of each atom but hydrogen, with their lengths:
C1: C2 1.33, H10 1.07, H11 1.08
C2: C1 1.33, O3 1.36, H12 1.08
O3: C2 1.36, C4 1.38
C4: O3 1.38, Cl5 1.84, C6 1.49, H13 1.09
Cl5: C4 1.84
C6: C4 1.49, C7 1.34, H14 1.08
C7: C6 1.34, C8 1.50, H15 1.08
C8: C7 1.50, O9 1.42, H16 1.09, H17 1.08
O9: C8 1.42, H18 0.96

Angles: C1–C2–O3 128°, C2–O3–C4 118°, O3–C4–Cl5 110°, O3–C4–C6 108°, Cl5–C4–C6 109°, C4–C6–C7 127°, C6–C7–C8 129°, C7–C8–O9 116°

C4 [C@H]: H13, Cl5, C6 anticlockwise seen from O3
C6=C7 Z: C4 and C8 on the same side

atom x y z
C1 -1.56 -1.33 -2.29
C2 -0.73 -2.12 -1.62
O3 0.23 -1.76 -0.72
C4 0.29 -0.43 -0.34
Cl5 1.09 0.57 -1.66
C6 1.12 -0.34 0.89
C7 1.07 0.61 1.83
C8 0.23 1.85 1.88
O9 -0.54 2.12 0.72
H10 -2.27 -1.79 -2.95
H11 -1.55 -0.25 -2.22
H12 -0.73 -3.19 -1.73
H13 -0.70 0.01 -0.24
H14 1.81 -1.16 1.00
H15 1.74 0.49 2.67
H16 0.89 2.69 2.11
H17 -0.47 1.77 2.70
H18 0.07 2.28 -0.01

CC(=O)C/C=C(/O)CC(F)F:

Bonds of each atom but hydrogen, with their lengths:
C1: C2 1.50, H12 1.09, H13 1.08, H14 1.09
C2: C1 1.50, O3 1.22, C4 1.52
O3: C2 1.22
C4: C2 1.52, C5 1.51, H15 1.09, H16 1.08
C5: C4 1.51, C6 1.34, H17 1.08
C6: C5 1.34, O7 1.37, C8 1.50
O7: C6 1.37, H18 0.96
C8: C6 1.50, C9 1.51, H19 1.09, H20 1.09
C9: C8 1.51, F10 1.37, F11 1.35, H21 1.09
F10: C9 1.37
F11: C9 1.35

Angles: C1–C2–O3 122°, C1–C2–C4 117°, O3–C2–C4 120°, C2–C4–C5 108°, C4–C5–C6 124°, C5–C6–O7 118°, C5–C6–C8 126°, O7–C6–C8 116°, C6–C8–C9 112°, C8–C9–F10 110°, C8–C9–F11 110°, F10–C9–F11 107°

C5=C6 E: C4 and O7 on opposite sides

atom x y z
C1 -0.58 0.76 2.74
C2 0.12 1.06 1.45
O3 1.32 0.91 1.31
C4 -0.74 1.52 0.28
C5 -1.34 0.30 -0.37
C6 -0.67 -0.51 -1.20
O7 -1.34 -1.57 -1.75
C8 0.75 -0.33 -1.64
C9 1.67 -1.37 -1.05
F10 1.26 -2.62 -1.44
F11 2.92 -1.20 -1.54
H12 -1.44 0.12 2.55
H13 0.10 0.29 3.44
H14 -0.96 1.69 3.16
H15 -1.54 2.17 0.64
H16 -0.12 2.09 -0.40
H17 -2.36 0.04 -0.14
H18 -0.70 -2.23 -2.03
H19 1.13 0.64 -1.33
H20 0.82 -0.41 -2.72
H21 1.72 -1.35 0.04

C=COCC:

Bonds of each atom but hydrogen, with their lengths:
C1: C2 1.33, H6 1.07, H7 1.08
C2: C1 1.33, O3 1.35, H8 1.08
O3: C2 1.35, C4 1.42
C4: O3 1.42, C5 1.50, H9 1.10, H10 1.09
C5: C4 1.50, H11 1.09, H12 1.09, H13 1.08

Angles: C1–C2–O3 128°, C2–O3–C4 116°, O3–C4–C5 108°

atom x y z
C1 0.71 -1.82 -1.03
C2 0.60 -0.56 -1.45
O3 0.15 0.51 -0.76
C4 -0.25 0.26 0.58
C5 -0.70 1.56 1.18
H6 0.44 -2.14 -0.04
H7 1.09 -2.56 -1.72
H8 0.87 -0.27 -2.46
H9 0.60 -0.16 1.14
H10 -1.05 -0.48 0.58
H11 -1.54 1.97 0.61
H12 0.11 2.29 1.17
H13 -1.03 1.41 2.20

N#Cc1ccc(CC(=O)C[C@H](O)[SiH3])cc1:

Bonds of each atom but hydrogen, with their lengths:
N1: C2 1.16
C2: N1 1.16, C3 1.44
C3: C2 1.44, C4 1.40, C15 1.39
C4: C3 1.40, C5 1.38, H16 1.08
C5: C4 1.38, C6 1.40, H17 1.08
C6: C5 1.40, C7 1.51, C14 1.39
C7: C6 1.51, C8 1.52, H18 1.09, H19 1.09
C8: C7 1.52, O9 1.21, C10 1.52
O9: C8 1.21
C10: C8 1.52, C11 1.52, H20 1.10, H21 1.09
C11: C10 1.52, O12 1.42, Si13 1.88, H22 1.09
O12: C11 1.42, H23 0.97
Si13: C11 1.88, H24 1.48, H25 1.47, H26 1.47
C14: C6 1.39, C15 1.38, H27 1.09
C15: C3 1.39, C14 1.38, H28 1.08

Angles: N1–C2–C3 180°, C2–C3–C4 120°, C2–C3–C15 120°, C4–C3–C15 120°, C3–C4–C5 120°, C4–C5–C6 120°, C5–C6–C7 119°, C5–C6–C14 120°, C7–C6–C14 121°, C6–C7–C8 110°, C7–C8–O9 121°, C7–C8–C10 117°, O9–C8–C10 122°, C8–C10–C11 113°, C10–C11–O12 111°, C10–C11–Si13 113°, O12–C11–Si13 106°, C6–C14–C15 121°, C3–C15–C14 120°

C11 [C@H]: H22, O12, Si13 anticlockwise seen from C10

atom x y z
N1 -2.93 4.45 2.85
C2 -2.39 3.80 2.06
C3 -1.72 2.99 1.08
C4 -0.34 3.11 0.90
C5 0.30 2.34 -0.05
C6 -0.43 1.44 -0.83
C7 0.29 0.59 -1.85
C8 1.21 -0.39 -1.14
O9 2.39 -0.16 -1.01
C10 0.57 -1.64 -0.57
C11 1.52 -2.46 0.28
O12 2.62 -2.93 -0.49
Si13 0.70 -3.99 1.01
C14 -1.80 1.32 -0.64
C15 -2.45 2.09 0.31
H16 0.22 3.81 1.51
H17 1.37 2.42 -0.19
H18 0.91 1.21 -2.50
H19 -0.43 0.04 -2.46
H20 0.20 -2.23 -1.42
H21 -0.31 -1.33 0.00
H22 1.88 -1.83 1.10
H23 3.12 -2.15 -0.76
H24 -0.47 -3.55 1.81
H25 1.64 -4.71 1.88
H26 0.24 -4.87 -0.08
H27 -2.37 0.62 -1.25
H28 -3.52 2.01 0.45

FC(F)[C@@H]1C=C[C@H](c2ccccc2)C=C1:

Bonds of each atom but hydrogen, with their lengths:
F1: C2 1.36
C2: F1 1.36, F3 1.36, C4 1.52, H16 1.09
F3: C2 1.36
C4: C2 1.52, C5 1.50, C15 1.50, H17 1.10
C5: C4 1.50, C6 1.34, H18 1.09
C6: C5 1.34, C7 1.51, H19 1.08
C7: C6 1.51, C8 1.52, C14 1.50, H20 1.10
C8: C7 1.52, C9 1.40, C13 1.39
C9: C8 1.40, C10 1.40, H21 1.08
C10: C9 1.40, C11 1.40, H22 1.08
C11: C10 1.40, C12 1.39, H23 1.07
C12: C11 1.39, C13 1.40, H24 1.08
C13: C8 1.39, C12 1.40, H25 1.08
C14: C7 1.50, C15 1.33, H26 1.09
C15: C4 1.50, C14 1.33, H27 1.08

Angles: F1–C2–F3 107°, F1–C2–C4 110°, F3–C2–C4 110°, C2–C4–C5 110°, C2–C4–C15 110°, C5–C4–C15 113°, C4–C5–C6 124°, C5–C6–C7 124°, C6–C7–C8 111°, C6–C7–C14 112°, C8–C7–C14 111°, C7–C8–C9 120°, C7–C8–C13 121°, C9–C8–C13 119°, C8–C9–C10 121°, C9–C10–C11 120°, C10–C11–C12 120°, C11–C12–C13 120°, C8–C13–C12 121°, C7–C14–C15 125°, C4–C15–C14 123°

C7 [C@H]: H20, C8, C14 anticlockwise seen from C6

atom x y z
F1 -0.77 -1.94 3.90
C2 -1.43 -1.31 2.89
F3 -2.76 -1.40 3.16
C4 -1.13 -1.99 1.56
C5 0.35 -1.97 1.30
C6 0.90 -1.45 0.20
C7 0.11 -0.81 -0.91
C8 0.60 0.60 -1.18
C9 0.50 1.58 -0.19
C10 0.95 2.88 -0.43
C11 1.50 3.21 -1.67
C12 1.60 2.24 -2.66
C13 1.15 0.94 -2.41
C14 -1.36 -0.83 -0.63
C15 -1.92 -1.35 0.46
H16 -1.15 -0.26 2.90
H17 -1.46 -3.03 1.70
H18 0.99 -2.41 2.06
H19 1.97 -1.47 0.08
H20 0.30 -1.38 -1.83
H21 0.08 1.33 0.77
H22 0.87 3.63 0.34
H23 1.84 4.21 -1.85
H24 2.02 2.49 -3.62
H25 1.23 0.19 -3.18
H26 -2.00 -0.38 -1.39
H27 -2.99 -1.32 0.59

C=C[C@H](S)N/C=C\CC(C)=O:

Bonds of each atom but hydrogen, with their lengths:
C1: C2 1.33, H12 1.08, H13 1.08
C2: C1 1.33, C3 1.51, H14 1.09
C3: C2 1.51, S4 1.84, N5 1.44, H15 1.09
S4: C3 1.84, H16 1.34
N5: C3 1.44, C6 1.38, H17 1.01
C6: N5 1.38, C7 1.34, H18 1.09
C7: C6 1.34, C8 1.52, H19 1.08
C8: C7 1.52, C9 1.51, H20 1.08, H21 1.10
C9: C8 1.51, C10 1.50, O11 1.22
C10: C9 1.50, H22 1.08, H23 1.09, H24 1.09
O11: C9 1.22

Angles: C1–C2–C3 127°, C2–C3–S4 115°, C2–C3–N5 110°, S4–C3–N5 114°, C3–N5–C6 118°, N5–C6–C7 126°, C6–C7–C8 123°, C7–C8–C9 109°, C8–C9–C10 117°, C8–C9–O11 121°, C10–C9–O11 121°

C3 [C@H]: H15, S4, N5 anticlockwise seen from C2
C6=C7 Z: N5 and C8 on the same side

atom x y z
C1 0.60 4.00 -0.16
C2 -0.18 3.05 0.36
C3 0.27 1.80 1.07
S4 2.08 1.49 1.00
N5 -0.54 0.68 0.66
C6 -0.55 0.34 -0.68
C7 -0.93 -0.84 -1.18
C8 -1.37 -2.00 -0.31
C9 -0.18 -2.51 0.47
C10 0.72 -3.50 -0.21
O11 0.07 -2.09 1.59
H12 1.68 3.92 -0.13
H13 0.16 4.87 -0.62
H14 -1.26 3.16 0.32
H15 0.11 1.94 2.14
H16 2.14 1.34 -0.33
H17 -0.45 -0.11 1.29
H18 -0.28 1.15 -1.35
H19 -0.94 -0.97 -2.25
H20 -1.79 -2.79 -0.92
H21 -2.13 -1.67 0.41
H22 1.63 -3.64 0.36
H23 0.19 -4.45 -0.30
H24 0.95 -3.16 -1.22

C#CC[C@H](NCO)C(=O)O:

Bonds of each atom but hydrogen, with their lengths:
C1: C2 1.22, H11 1.06
C2: C1 1.22, C3 1.46
C3: C2 1.46, C4 1.54, H12 1.09, H13 1.09
C4: C3 1.54, N5 1.46, C8 1.53, H14 1.09
N5: C4 1.46, C6 1.43, H15 1.02
C6: N5 1.43, O7 1.43, H16 1.09, H17 1.09
O7: C6 1.43, H18 0.96
C8: C4 1.53, O9 1.21, O10 1.33
O9: C8 1.21
O10: C8 1.33, H19 0.98

Angles: C1–C2–C3 176°, C2–C3–C4 111°, C3–C4–N5 114°, C3–C4–C8 110°, N5–C4–C8 111°, C4–N5–C6 115°, N5–C6–O7 110°, C4–C8–O9 123°, C4–C8–O10 115°, O9–C8–O10 122°

C4 [C@H]: H14, N5, C8 anticlockwise seen from C3

atom x y z
C1 -0.13 -3.00 0.51
C2 0.37 -1.93 0.80
C3 0.92 -0.61 1.07
C4 0.69 0.33 -0.13
N5 -0.70 0.41 -0.57
C6 -1.44 1.51 -0.04
O7 -1.48 1.43 1.39
C8 1.60 -0.07 -1.29
O9 2.76 -0.36 -1.14
O10 1.02 -0.04 -2.49
H11 -0.53 -3.95 0.28
H12 0.43 -0.18 1.94
H13 1.99 -0.68 1.25
H14 1.01 1.33 0.16
H15 -1.17 -0.47 -0.38
H16 -2.45 1.47 -0.45
H17 -0.96 2.44 -0.34
H18 -1.99 2.17 1.73
H19 0.09 0.20 -2.31